**Conformers (computed, gas phase, atoms numbered as in the SMILES, hydrogens last, ±0.1 kcal/mol)**

CCO[C@H]1CCO[C@H](Br)[C@H](Cl)CO1

| conformer | shape | ΔE (kcal/mol) |
| --- | --- | --- |
| 1 | C1-C2-O3-C4 179°; C2-O3-C4-C5 166° | 0.00 |
| 2 | C1-C2-O3-C4 -85°; C2-O3-C4-C5 165° | 0.92 |
| 3 | C1-C2-O3-C4 180°; C2-O3-C4-C5 169° | 1.21 |
| 4 | C1-C2-O3-C4 83°; C2-O3-C4-C5 154° | 1.64 |
| 5 | C1-C2-O3-C4 -85°; C2-O3-C4-C5 166° | 2.14 |

CCO[C@H]1CCO[C@H](Br)[C@@H](Cl)CO1

| conformer | shape | ΔE (kcal/mol) |
| --- | --- | --- |
| 1 | C1-C2-O3-C4 -176°; C2-O3-C4-C5 176° | 0.00 |
| 2 | C1-C2-O3-C4 -78°; C2-O3-C4-C5 176° | 0.46 |
| 3 | C1-C2-O3-C4 177°; C2-O3-C4-C5 162° | 0.88 |
| 4 | C1-C2-O3-C4 -73°; C2-O3-C4-C5 178° | 1.20 |
| 5 | C1-C2-O3-C4 -89°; C2-O3-C4-C5 162° | 1.93 |